## Calculated enthalpies of isomers (gas phase, 298.15 K)

### C11H9F5 (±0.3 kcal/mol)

isomer: relative enthalpy (kcal/mol)
FC(F)[C@H]1C[C@H]1c1ccc(C(F)(F)F)cc1: 0.8
FC(F)[C@H]1C[C@@H]1c1ccc(C(F)(F)F)cc1: 0.0

### C9H17NO3Si (±0.2 kcal/mol)

CC(=O)N[C@H](O)/C=C/C(=O)[Si](C)(C)C: 0.0
CC(=O)N[C@H](O)/C=C\C(=O)[Si](C)(C)C: 0.6

### C10H13NOSi (±0.2 kcal/mol)

Nc1ccc(/C=C/C(=O)C[SiH3])cc1: 0.0
Nc1ccc(/C=C\C(=O)C[SiH3])cc1: 4.6

### C10H17N3O (±0.2 kcal/mol)

CC(C)[C@H]1[C@H](Oc2ncn[nH]2)C[C@H]1C: 1.5
CC(C)[C@H]1[C@H](C)C[C@@H]1Oc1ncn[nH]1: 0.0
CC(C)[C@H]1[C@@H](C)C[C@H]1Oc1ncn[nH]1: 3.4
CC(C)[C@@H]1[C@H](Oc2ncn[nH]2)C[C@H]1C: 2.0

### C10H16O4S (±0.2 kcal/mol)

COC(=O)[C@H]1CC[C@H](C(=O)O)[C@H](SC)C1: 0.3
COC(=O)[C@H]1CC[C@H](C(=O)O)[C@@H](SC)C1: 0.0
COC(=O)[C@H]1CC[C@@H](C(=O)O)[C@H](SC)C1: 0.4
COC(=O)[C@H]1CC[C@@H](C(=O)O)[C@@H](SC)C1: 1.7

### C13H24N2O5S2 (±0.3 kcal/mol)

C=C[C@H]1C[C@](C)(CNS(=O)(=O)[C@H]2CCNC2)O[C@H]1S(C)(=O)=O: 4.4
C=C[C@H]1C[C@@](C)(CNS(=O)(=O)[C@H]2CCNC2)O[C@H]1S(C)(=O)=O: 1.6
C=C[C@H]1C[C@](C)(CNS(=O)(=O)[C@H]2CCNC2)O[C@@H]1S(C)(=O)=O: 0.0
C=C[C@H]1C[C@](C)(CNS(=O)(=O)[C@@H]2CCNC2)O[C@@H]1S(C)(=O)=O: 2.1

### C9H7ClF3NO (±0.2 kcal/mol)

O/N=C(/Cc1ccc(Cl)cc1)C(F)(F)F: 2.6
O/N=C(\Cc1ccc(Cl)cc1)C(F)(F)F: 0.0

### C17H27N3 (±0.9 kcal/mol)

CN(C)[C@H]1CC[C@H]2[C@@H](C1)NCN[C@H]2Cc1ccccc1: 0.0
N#C[C@H]1CC[C@@H](/N=C/[C@H]2CCC[C@H]3NCCC[C@H]3C2)C1: 3.9